## Computed bond strengths (isolated molecules, 298.15 K, machine-learned potential, ±2 kJ/mol)

### C#Cc1c[nH]c2cc([N+](=O)[O-])ccc12

{"bond": "C-C", "radicals_formed": "[C]#C + O=[N+]([O-])c1ccc2[c]c[nH]c2c1", "bond_dissociation_enthalpy_kj_per_mol": 619.8}
{"bond": "C-H", "radicals_formed": "[C]#Cc1c[nH]c2cc([N+](=O)[O-])ccc12 + [H] (hydrogen atom)", "bond_dissociation_enthalpy_kj_per_mol": 530.8}
{"bond": "C-H", "radicals_formed": "C#Cc1[c][nH]c2cc([N+](=O)[O-])ccc12 + [H] (hydrogen atom)", "bond_dissociation_enthalpy_kj_per_mol": 504.1}
{"bond": "N-H", "radicals_formed": "C#CC1=C[N]c2cc([N+](=O)[O-])ccc21 + [H] (hydrogen atom)", "bond_dissociation_enthalpy_kj_per_mol": 379.6}
{"bond": "C-H", "radicals_formed": "C#Cc1c[nH]c2[c]c([N+](=O)[O-])ccc12 + [H] (hydrogen atom)", "bond_dissociation_enthalpy_kj_per_mol": 487.4}
{"bond": "C-H", "radicals_formed": "C#Cc1c[nH]c2cc([N+](=O)[O-])[c]cc12 + [H] (hydrogen atom)", "bond_dissociation_enthalpy_kj_per_mol": 484.3}
{"bond": "C-H", "radicals_formed": "C#Cc1c[nH]c2cc([N+](=O)[O-])c[c]c12 + [H] (hydrogen atom)", "bond_dissociation_enthalpy_kj_per_mol": 480.5}
{"bond": "C-N", "radicals_formed": "C#Cc1c[nH]c2c[c]ccc12 + O=[N+][O-]", "bond_dissociation_enthalpy_kj_per_mol": 313.6}

### CC(=O)c1ccnc(O)n1

{"bond": "C-C", "radicals_formed": "[CH3] (methyl radical) + O=[C]c1ccnc(O)n1", "bond_dissociation_enthalpy_kj_per_mol": 375.7}
{"bond": "C-C", "radicals_formed": "C[C]=O (acetyl radical) + Oc1n[c]ccn1", "bond_dissociation_enthalpy_kj_per_mol": 387.3}
{"bond": "C-O", "radicals_formed": "CC(=O)c1ccn[c]n1 + [OH] (hydroxyl radical)", "bond_dissociation_enthalpy_kj_per_mol": 494.9}
{"bond": "C-H", "radicals_formed": "[CH2]C(=O)c1ccnc(O)n1 + [H] (hydrogen atom)", "bond_dissociation_enthalpy_kj_per_mol": 398.7}
{"bond": "C-H", "radicals_formed": "CC(=O)c1[c]cnc(O)n1 + [H] (hydrogen atom)", "bond_dissociation_enthalpy_kj_per_mol": 492.7}
{"bond": "C-H", "radicals_formed": "CC(=O)c1c[c]nc(O)n1 + [H] (hydrogen atom)", "bond_dissociation_enthalpy_kj_per_mol": 451.8}
{"bond": "O-H", "radicals_formed": "CC(=O)c1ccnc([O])n1 + [H] (hydrogen atom)", "bond_dissociation_enthalpy_kj_per_mol": 434.2}

### [N-]=[N+]=NC(=O)CCCl

{"bond": "C-N", "radicals_formed": "[N]=[N+]=[N-] + O=[C]CCCl", "bond_dissociation_enthalpy_kj_per_mol": 328.4}
{"bond": "C-C", "radicals_formed": "[N-]=[N+]=N[C]=O + [CH2]CCl", "bond_dissociation_enthalpy_kj_per_mol": 372.0}
{"bond": "C-C", "radicals_formed": "[CH2]C(=O)N=[N+]=[N-] + [CH2]Cl", "bond_dissociation_enthalpy_kj_per_mol": 348.5}
{"bond": "C-Cl", "radicals_formed": "[CH2]CC(=O)N=[N+]=[N-] + [Cl] (chlorine atom)", "bond_dissociation_enthalpy_kj_per_mol": 350.6}
{"bond": "C-H", "radicals_formed": "[N-]=[N+]=NC(=O)[CH]CCl + [H] (hydrogen atom)", "bond_dissociation_enthalpy_kj_per_mol": 393.7}
{"bond": "C-H", "radicals_formed": "[N-]=[N+]=NC(=O)C[CH]Cl + [H] (hydrogen atom)", "bond_dissociation_enthalpy_kj_per_mol": 409.7}

### C=CC=C(C(=O)C(F)F)C(C)(C)C

{"bond": "C-C", "radicals_formed": "[CH]=C (vinyl radical) + [CH]=C(C(=O)C(F)F)C(C)(C)C", "bond_dissociation_enthalpy_kj_per_mol": 465.1}
{"bond": "C-C", "radicals_formed": "C=CC=[C]C(C)(C)C + O=[C]C(F)F", "bond_dissociation_enthalpy_kj_per_mol": 380.4}
{"bond": "C-C", "radicals_formed": "C=CC=C([C]=O)C(C)(C)C + F[CH]F", "bond_dissociation_enthalpy_kj_per_mol": 317.6}
{"bond": "C-F", "radicals_formed": "C=CC=C(C(=O)[CH]F)C(C)(C)C + [F] (fluorine atom)", "bond_dissociation_enthalpy_kj_per_mol": 443.4}
{"bond": "C-C", "radicals_formed": "C=CC=[C]C(=O)C(F)F + C[C](C)C (tert-butyl radical)", "bond_dissociation_enthalpy_kj_per_mol": 388.8}
{"bond": "C-C", "radicals_formed": "C=CC=C([C](C)C)C(=O)C(F)F + [CH3] (methyl radical)", "bond_dissociation_enthalpy_kj_per_mol": 289.7}
{"bond": "C-H", "radicals_formed": "[CH]=CC=C(C(=O)C(F)F)C(C)(C)C + [H] (hydrogen atom)", "bond_dissociation_enthalpy_kj_per_mol": 468.1}
{"bond": "C-H", "radicals_formed": "C=[C]C=C(C(=O)C(F)F)C(C)(C)C + [H] (hydrogen atom)", "bond_dissociation_enthalpy_kj_per_mol": 406.2}
{"bond": "C-H", "radicals_formed": "C=C[C]=C(C(=O)C(F)F)C(C)(C)C + [H] (hydrogen atom)", "bond_dissociation_enthalpy_kj_per_mol": 399.3}
{"bond": "C-H", "radicals_formed": "C=CC=C(C(=O)[C](F)F)C(C)(C)C + [H] (hydrogen atom)", "bond_dissociation_enthalpy_kj_per_mol": 383.8}
{"bond": "C-H", "radicals_formed": "[CH2]C(C)(C)C(=CC=C)C(=O)C(F)F + [H] (hydrogen atom)", "bond_dissociation_enthalpy_kj_per_mol": 426.9}

### CCCC(=O)Nc1cccc(S)c1

{"bond": "C-C", "radicals_formed": "[CH3] (methyl radical) + [CH2]CC(=O)Nc1cccc(S)c1", "bond_dissociation_enthalpy_kj_per_mol": 377.4}
{"bond": "C-C", "radicals_formed": "[CH2]C (ethyl radical) + [CH2]C(=O)Nc1cccc(S)c1", "bond_dissociation_enthalpy_kj_per_mol": 357.4}
{"bond": "C-C", "radicals_formed": "[CH2]CC + O=[C]Nc1cccc(S)c1", "bond_dissociation_enthalpy_kj_per_mol": 368.1}
{"bond": "C-N", "radicals_formed": "CCC[C]=O + [NH]c1cccc(S)c1", "bond_dissociation_enthalpy_kj_per_mol": 351.3}
{"bond": "C-N", "radicals_formed": "CCCC([NH])=O + Sc1c[c]ccc1", "bond_dissociation_enthalpy_kj_per_mol": 462.2}
{"bond": "C-S", "radicals_formed": "CCCC(=O)Nc1c[c]ccc1 + [SH] (sulfanyl radical)", "bond_dissociation_enthalpy_kj_per_mol": 368.4}
{"bond": "C-H", "radicals_formed": "[CH2]CCC(=O)Nc1cccc(S)c1 + [H] (hydrogen atom)", "bond_dissociation_enthalpy_kj_per_mol": 425.4}
{"bond": "C-H", "radicals_formed": "C[CH]CC(=O)Nc1cccc(S)c1 + [H] (hydrogen atom)", "bond_dissociation_enthalpy_kj_per_mol": 413.7}
{"bond": "C-H", "radicals_formed": "CC[CH]C(=O)Nc1cccc(S)c1 + [H] (hydrogen atom)", "bond_dissociation_enthalpy_kj_per_mol": 392.0}
{"bond": "N-H", "radicals_formed": "CCCC(=O)[N]c1cccc(S)c1 + [H] (hydrogen atom)", "bond_dissociation_enthalpy_kj_per_mol": 405.4}
{"bond": "C-H", "radicals_formed": "CCCC(=O)Nc1[c]ccc(S)c1 + [H] (hydrogen atom)", "bond_dissociation_enthalpy_kj_per_mol": 475.7}
{"bond": "C-H", "radicals_formed": "CCCC(=O)Nc1c[c]cc(S)c1 + [H] (hydrogen atom)", "bond_dissociation_enthalpy_kj_per_mol": 472.2}
{"bond": "C-H", "radicals_formed": "CCCC(=O)Nc1cc[c]c(S)c1 + [H] (hydrogen atom)", "bond_dissociation_enthalpy_kj_per_mol": 477.7}
{"bond": "S-H", "radicals_formed": "CCCC(=O)Nc1cccc([S])c1 + [H] (hydrogen atom)", "bond_dissociation_enthalpy_kj_per_mol": 337.8}
{"bond": "C-H", "radicals_formed": "CCCC(=O)Nc1[c]c(S)ccc1 + [H] (hydrogen atom)", "bond_dissociation_enthalpy_kj_per_mol": 472.9}

### C#CCNS(=O)(=O)c1cccc(N)c1

{"bond": "C-C", "radicals_formed": "[C]#C + [CH2]NS(=O)(=O)c1cccc(N)c1", "bond_dissociation_enthalpy_kj_per_mol": 494.5}
{"bond": "C-N", "radicals_formed": "C#C[CH2] + [NH]S(=O)(=O)c1cccc(N)c1", "bond_dissociation_enthalpy_kj_per_mol": 318.9}
{"bond": "N-S", "radicals_formed": "C#CC[NH] + Nc1cccc([S](=O)=O)c1", "bond_dissociation_enthalpy_kj_per_mol": 310.2}
{"bond": "C-S", "radicals_formed": "C#CCN[S](=O)=O + Nc1c[c]ccc1", "bond_dissociation_enthalpy_kj_per_mol": 359.2}
{"bond": "C-N", "radicals_formed": "C#CCNS(=O)(=O)c1c[c]ccc1 + [NH2] (amino radical)", "bond_dissociation_enthalpy_kj_per_mol": 440.4}
{"bond": "C-H", "radicals_formed": "[C]#CCNS(=O)(=O)c1cccc(N)c1 + [H] (hydrogen atom)", "bond_dissociation_enthalpy_kj_per_mol": 558.8}
{"bond": "C-H", "radicals_formed": "C#C[CH]NS(=O)(=O)c1cccc(N)c1 + [H] (hydrogen atom)", "bond_dissociation_enthalpy_kj_per_mol": 351.8}
{"bond": "N-H", "radicals_formed": "C#CC[N]S(=O)(=O)c1cccc(N)c1 + [H] (hydrogen atom)", "bond_dissociation_enthalpy_kj_per_mol": 429.4}
{"bond": "C-H", "radicals_formed": "C#CCNS(=O)(=O)c1[c]ccc(N)c1 + [H] (hydrogen atom)", "bond_dissociation_enthalpy_kj_per_mol": 482.2}
{"bond": "C-H", "radicals_formed": "C#CCNS(=O)(=O)c1c[c]cc(N)c1 + [H] (hydrogen atom)", "bond_dissociation_enthalpy_kj_per_mol": 472.3}
{"bond": "C-H", "radicals_formed": "C#CCNS(=O)(=O)c1cc[c]c(N)c1 + [H] (hydrogen atom)", "bond_dissociation_enthalpy_kj_per_mol": 474.8}
{"bond": "N-H", "radicals_formed": "C#CCNS(=O)(=O)c1cccc([NH])c1 + [H] (hydrogen atom)", "bond_dissociation_enthalpy_kj_per_mol": 386.4}
{"bond": "C-H", "radicals_formed": "C#CCNS(=O)(=O)c1[c]c(N)ccc1 + [H] (hydrogen atom)", "bond_dissociation_enthalpy_kj_per_mol": 480.3}